## Computed geometry and vibrations of COC[C@H]1N[C@H]1C1CC1, C7H13NO (gas phase, Å, at the energy minimum)

Harmonic vibrations (cm^-1): 43, 81, 89, 161, 179, 237, 257, 306, 420, 424, 525, 594, 755, 802, 833, 841, 897, 929, 960, 983, 1016, 1020, 1038, 1054, 1087, 1133, 1141, 1148, 1173, 1183, 1194, 1211, 1224, 1236, 1240, 1266, 1295, 1377, 1402, 1452, 1466, 1479, 1499, 1503, 1513, 1516, 1526, 2985, 2993, 3046, 3060, 3127, 3139, 3143, 3149, 3151, 3166, 3232, 3248, 3531
Zero-point energy: 512.5 kJ/mol
Entropy at 298.15 K (vibrations below 60 cm^-1 counted as 60): 404.3 J/(mol K)
Rotational constants (GHz): 2.726, 1.030, 0.852

22
COC[C@H]1N[C@H]1C1CC1
H 1.549 2.131 0.447
O -0.580 -1.424 1.580
H -0.250 -1.814 3.535
C 1.057 1.751 -0.436
H 2.005 -0.225 -0.185
H 2.965 1.610 -1.580
H 0.596 -1.225 -2.161
C -0.975 -0.937 -0.688
H -0.859 0.503 0.881
C 1.316 0.322 -0.814
C -0.792 -1.091 2.931
C 0.243 -0.520 -1.416
H -1.855 -1.133 3.187
H 1.456 1.611 -2.605
H 0.064 2.129 -0.625
H -0.420 -0.086 3.152
N -1.049 0.128 -1.702
H -1.439 -0.241 -2.560
C 1.902 1.437 -1.636
C -1.233 -0.511 0.722
H -2.312 -0.511 0.926
H -1.388 -1.904 -0.951